Calculated forces (±0.2 kcal/mol/Å), one bond to hydrogen stretched or pressed. Atoms in the order of the SMILES, hydrogens last

molecule	bond	relaxed length (Å)	length (Å)	force on H, away from its neighbour (kcal/mol/Å)	energy above the relaxed shape (kcal/mol)
Sc1cc([C@@H]2CO2)no1	C5–H12	1.082	0.953	152.2	8.7
CO[P@@](C)(=O)OCC(F)(F)F	C1–H12	1.087	1.414	-104.9	23.1
N[C@@H](Br)C(=O)NCc1ccc([N+](=O)[O-])cc1	N1–H18	1.012	0.930	108.0	4.0
O=CN(CF)CC1CC1	C9–H18	1.079	0.993	90.8	3.6